## Conformers (calculated, gas phase, atoms numbered as in the SMILES, hydrogens last, from a machine-learned potential, ±0.1 kcal/mol)

### C1CC[C@@H]2C[C@@H]3S[C@@H]3[C@@H]2CC1

| conformer | shape | ΔE (kcal/mol) |
| --- | --- | --- |
| 1 | differs in other angles | 0.00 |
| 2 | differs in other angles | 2.78 |
| 3 | differs in other angles | 5.27 |
| 4 | differs in other angles | 5.86 |
| 5 | differs in other angles | 6.88 |

### C1CC[C@@H]2C[C@@H]3S[C@@H]3[C@H]2CC1

| conformer | shape | ΔE (kcal/mol) |
| --- | --- | --- |
| 1 | differs in other angles | 0.00 |
| 2 | differs in other angles | 1.02 |
| 3 | differs in other angles | 4.60 |

### COC[P@@](C)c1nc(C(C)=O)cnc1S(=O)(=O)N[C@]1(Br)CCCS1

| conformer | shape | ΔE (kcal/mol) |
| --- | --- | --- |
| 1 | C1-O2-C3-P4 81°; O2-C3-P4-C5 82°; C3-P4-C6-N7 -20°; N7-C8-C9-C10 0°; N13-C14-S15-O16 -135° | 0.00 |
| 2 | C1-O2-C3-P4 81°; O2-C3-P4-C5 84°; C3-P4-C6-N7 -22°; N7-C8-C9-C10 1°; N13-C14-S15-O16 0° | 0.12 |
| 3 | C1-O2-C3-P4 178°; O2-C3-P4-C5 -176°; C3-P4-C6-N7 -14°; N7-C8-C9-C10 4°; N13-C14-S15-O16 2° | 0.37 |
| 4 | C1-O2-C3-P4 -179°; O2-C3-P4-C5 -177°; C3-P4-C6-N7 -7°; N7-C8-C9-C10 4°; N13-C14-S15-O16 -153° | 0.64 |
| 5 | C1-O2-C3-P4 -76°; O2-C3-P4-C5 -172°; C3-P4-C6-N7 -66°; N7-C8-C9-C10 2°; N13-C14-S15-O16 3° | 2.28 |

### COC(=O)[C@@]1(C)C[C@@H](CCO)C[C@]2(NN)[C@@H](C(C)C)CCC[C@H]21

| conformer | shape | ΔE (kcal/mol) |
| --- | --- | --- |
| 1 | C1-O2-C3-O4 -1°; O2-C3-C5-C6 13°; C7-C8-C9-C10 82°; C8-C9-C10-O11 -53°; C9-C10-O11-H37 81°; hydrogen bond N14-H···O4 1.94 Å | 0.00 |
| 2 | C1-O2-C3-O4 -2°; O2-C3-C5-C6 18°; C7-C8-C9-C10 -178°; C8-C9-C10-O11 57°; C9-C10-O11-H37 62°; hydrogen bond N15-H···O4 2.09 Å | 0.75 |
| 3 | C1-O2-C3-O4 5°; O2-C3-C5-C6 -40°; C7-C8-C9-C10 -66°; C8-C9-C10-O11 78°; C9-C10-O11-H37 -178°; C3 on C5 axial; C6 on C5 equatorial; C9 on C8 axial; N14 on C13 axial; C16 on C13 equatorial; C22 on C23 equatorial; C12 on C13 equatorial; N14 on C13 axial; C17 on C16 equatorial; C5 on C23 equatorial; hydrogen bond N14-H···O4 1.90 Å | 1.69 |
| 4 | C1-O2-C3-O4 4°; O2-C3-C5-C6 -96°; C7-C8-C9-C10 -168°; C8-C9-C10-O11 57°; C9-C10-O11-H37 60°; C3 on C5 axial; C6 on C5 equatorial; C9 on C8 axial; N14 on C13 axial; C16 on C13 equatorial; C22 on C23 equatorial; C12 on C13 equatorial; N14 on C13 axial; C17 on C16 equatorial; C5 on C23 equatorial; hydrogen bond N15-H···O4 2.04 Å | 3.08 |
| 5 | C1-O2-C3-O4 -3°; O2-C3-C5-C6 42°; C7-C8-C9-C10 -57°; C8-C9-C10-O11 -167°; C9-C10-O11-H37 -169°; C3 on C5 axial; C6 on C5 equatorial; C9 on C8 axial; N14 on C13 axial; C16 on C13 equatorial; C22 on C23 equatorial; C12 on C13 equatorial; N14 on C13 axial; C17 on C16 equatorial; C5 on C23 equatorial; hydrogen bond N14-H···O4 2.26 Å | 3.63 |

### COC(=O)[C@@]1(C)C[C@H](CCO)C[C@@]2(NN)[C@@H](C(C)C)CCC[C@@H]21

| conformer | shape | ΔE (kcal/mol) |
| --- | --- | --- |
| 1 | C1-O2-C3-O4 -1°; O2-C3-C5-C6 177°; C7-C8-C9-C10 -179°; C8-C9-C10-O11 -56°; C9-C10-O11-H37 -177° | 0.00 |
| 2 | C1-O2-C3-O4 -1°; O2-C3-C5-C6 43°; C7-C8-C9-C10 61°; C8-C9-C10-O11 52°; C9-C10-O11-H37 -71°; hydrogen bond O11-H···O4 2.10 Å | 0.02 |
| 3 | C1-O2-C3-O4 0°; O2-C3-C5-C6 69°; C7-C8-C9-C10 -45°; C8-C9-C10-O11 -52°; C9-C10-O11-H37 68°; hydrogen bond N15-H···O11 2.23 Å | 0.41 |
| 4 | C1-O2-C3-O4 -1°; O2-C3-C5-C6 54°; C7-C8-C9-C10 -179°; C8-C9-C10-O11 -63°; C9-C10-O11-H37 54° | 0.85 |
| 5 | C1-O2-C3-O4 1°; O2-C3-C5-C6 -162°; C7-C8-C9-C10 159°; C8-C9-C10-O11 66°; C9-C10-O11-H37 -67° | 3.60 |

### COC(=O)[C@@]1(C)C[C@H](CCO)C[C@@]2(NN)[C@H]1CCC[C@H]2C(C)C

| conformer | shape | ΔE (kcal/mol) |
| --- | --- | --- |
| 1 | C1-O2-C3-O4 -2°; O2-C3-C5-C6 25°; C7-C8-C9-C10 169°; C8-C9-C10-O11 -177°; C9-C10-O11-H37 -63°; C3 on C5 axial; C6 on C5 equatorial; C9 on C8 equatorial; N14 on C13 axial; C20 on C13 equatorial; C17 on C16 equatorial; C12 on C13 equatorial; N14 on C13 axial; C5 on C16 equatorial; C21 on C20 axial; hydrogen bond N14-H···O4 2.02 Å | 0.00 |
| 2 | C1-O2-C3-O4 -6°; O2-C3-C5-C6 69°; C7-C8-C9-C10 175°; C8-C9-C10-O11 -50°; C9-C10-O11-H37 -56°; C3 on C5 axial; C6 on C5 equatorial; C9 on C8 equatorial; N14 on C13 axial; C20 on C13 equatorial; C17 on C16 equatorial; C12 on C13 equatorial; N14 on C13 axial; C5 on C16 equatorial; C21 on C20 axial | 0.04 |
| 3 | C1-O2-C3-O4 4°; O2-C3-C5-C6 -107°; C7-C8-C9-C10 -53°; C8-C9-C10-O11 -64°; C9-C10-O11-H37 -55°; C3 on C5 axial; C6 on C5 equatorial; C9 on C8 equatorial; N14 on C13 axial; C20 on C13 equatorial; C17 on C16 equatorial; C12 on C13 equatorial; N14 on C13 axial; C5 on C16 equatorial; C21 on C20 axial | 0.78 |
| 4 | C1-O2-C3-O4 4°; O2-C3-C5-C6 -104°; C7-C8-C9-C10 63°; C8-C9-C10-O11 -82°; C9-C10-O11-H37 180° | 2.51 |
| 5 | C1-O2-C3-O4 -2°; O2-C3-C5-C6 68°; C7-C8-C9-C10 92°; C8-C9-C10-O11 -56°; C9-C10-O11-H37 70° | 3.62 |